## Computed reaction thermochemistry (gas phase, 298.15 K, ±0.6 kcal/mol)

{"reaction": "BrC1=NCCO1 + chlorine (ClCl) ⇌ ClC1CN=C(Br)O1 + hydrogen chloride (Cl)", "type": "chlorination of a saturated carbon", "heat_of_reaction_kcal_per_mol": -30.8}
{"reaction": "BrC1=NCCO1 + chlorine (ClCl) ⇌ ClC1COC(Br)=N1 + hydrogen chloride (Cl)", "type": "chlorination of a saturated carbon", "heat_of_reaction_kcal_per_mol": -29.8}
{"reaction": "BrC1=NCCO1 + hydrogen chloride (Cl) ⇌ ClC1=NCCO1 + hydrogen bromide (Br)", "type": "exchange of bromine for chlorine", "heat_of_reaction_kcal_per_mol": 0.3}
{"reaction": "BrC1=NCCO1 + hydrogen ([H][H]) ⇌ BrC1NCCO1", "type": "hydrogenation of the C=N bond", "heat_of_reaction_kcal_per_mol": -21.7}
{"reaction": "NNc1coc(Br)n1 + chlorine (ClCl) ⇌ NNc1nc(Br)oc1Cl + hydrogen chloride (Cl)", "type": "chlorination of the aromatic ring", "heat_of_reaction_kcal_per_mol": -23.9}
{"reaction": "NNc1coc(Br)n1 + hydrogen chloride (Cl) ⇌ NNc1coc(Cl)n1 + hydrogen bromide (Br)", "type": "exchange of bromine for chlorine", "heat_of_reaction_kcal_per_mol": 0.4}
{"reaction": "OC1(F)CCC1 + hydrogen ([H][H]) ⇌ CCC(C)(O)F", "type": "opening of the four-membered ring with hydrogen", "heat_of_reaction_kcal_per_mol": -36.6}
{"reaction": "OC1(F)CCC1 ⇌ FC1=CCC1 + water (O)", "type": "loss of water", "heat_of_reaction_kcal_per_mol": 23.9}
{"reaction": "OC1(F)CCC1 + hydrogen ([H][H]) ⇌ CCCC(O)F", "type": "opening of the four-membered ring with hydrogen", "heat_of_reaction_kcal_per_mol": -30.7}
{"reaction": "OC1(F)CCC1 + chlorine (ClCl) ⇌ OC1(F)CC(Cl)C1 + hydrogen chloride (Cl)", "type": "chlorination of a saturated carbon", "heat_of_reaction_kcal_per_mol": -30.1}
{"reaction": "OC1(F)CCC1 + chlorine (ClCl) ⇌ OC1(F)CCC1Cl + hydrogen chloride (Cl)", "type": "chlorination of a saturated carbon", "heat_of_reaction_kcal_per_mol": -31.7}
{"reaction": "CC(=O)OCNCCN + methane (C) ⇌ ethylamine (CCN) + CNCOC(C)=O", "type": "exchange of groups with methane", "heat_of_reaction_kcal_per_mol": 5.1}
{"reaction": "CC(=O)OCNCCN + methane (C) ⇌ ethane (CC) + NCCNCOC=O", "type": "exchange of groups with methane", "heat_of_reaction_kcal_per_mol": 11.8}
{"reaction": "CC(=O)OCNCCN + water (O) ⇌ acetic acid (CC(=O)O) + NCCNCO", "type": "hydrolysis of the C(=O)-O bond", "heat_of_reaction_kcal_per_mol": 2.4}
{"reaction": "CC(=O)OCNCCN + chlorine (ClCl) ⇌ NCCNCOC(=O)CCl + hydrogen chloride (Cl)", "type": "chlorination of a saturated carbon", "heat_of_reaction_kcal_per_mol": -23.1}
{"reaction": "CC(=O)OCNCCN + chlorine (ClCl) ⇌ CC(=O)OC(Cl)NCCN + hydrogen chloride (Cl)", "type": "chlorination of a saturated carbon", "heat_of_reaction_kcal_per_mol": -30.0}
{"reaction": "ON=CCOC(F)(F)F + methane (C) ⇌ CC=NO + COC(F)(F)F", "type": "exchange of groups with methane", "heat_of_reaction_kcal_per_mol": 1.7}
{"reaction": "ON=CCOC(F)(F)F + hydrogen ([H][H]) ⇌ ONCCOC(F)(F)F", "type": "hydrogenation of the C=N bond", "heat_of_reaction_kcal_per_mol": -16.3}
{"reaction": "ON=CCOC(F)(F)F + chlorine (ClCl) ⇌ ON=CC(Cl)OC(F)(F)F + hydrogen chloride (Cl)", "type": "chlorination of a saturated carbon", "heat_of_reaction_kcal_per_mol": -26.7}
{"reaction": "ON=CCOC(F)(F)F + methane (C) ⇌ C=NO + CCOC(F)(F)F", "type": "exchange of groups with methane", "heat_of_reaction_kcal_per_mol": 3.2}
{"reaction": "COC(=O)C1=CC1 + water (O) ⇌ COC(=O)C1CC1O", "type": "addition of water to the C=C bond", "heat_of_reaction_kcal_per_mol": -39.3}
{"reaction": "COC(=O)C1=CC1 + hydrogen chloride (Cl) ⇌ COC(=O)C1(Cl)CC1", "type": "addition of hydrogen chloride to the C=C bond", "heat_of_reaction_kcal_per_mol": -39.9}
{"reaction": "COC(=O)C1=CC1 + water (O) ⇌ COC(=O)C1(O)CC1", "type": "addition of water to the C=C bond", "heat_of_reaction_kcal_per_mol": -39.2}
{"reaction": "COC(=O)C1=CC1 + methane (C) ⇌ CC1=CC1 + methyl formate (COC=O)", "type": "exchange of groups with methane", "heat_of_reaction_kcal_per_mol": 4.4}
{"reaction": "COC(=O)C1=CC1 + hydrogen bromide (Br) ⇌ COC(=O)C1(Br)CC1", "type": "addition of hydrogen bromide to the C=C bond", "heat_of_reaction_kcal_per_mol": -41.4}
{"reaction": "COC(=O)C1=CC1 + chlorine (ClCl) ⇌ O=C(OCCl)C1=CC1 + hydrogen chloride (Cl)", "type": "chlorination of a saturated carbon", "heat_of_reaction_kcal_per_mol": -26.4}
{"reaction": "COC(=O)C1=CC1 + hydrogen bromide (Br) ⇌ COC(=O)C1CC1Br", "type": "addition of hydrogen bromide to the C=C bond", "heat_of_reaction_kcal_per_mol": -43.6}
{"reaction": "COC(=O)C1=CC1 + water (O) ⇌ methanol (CO) + O=C(O)C1=CC1", "type": "hydrolysis of the C(=O)-O bond", "heat_of_reaction_kcal_per_mol": 5.1}
{"reaction": "CN=C(CC1CC1)OC + methane (C) ⇌ ethylcyclopropane (CCC1CC1) + CN=COC", "type": "exchange of groups with methane", "heat_of_reaction_kcal_per_mol": 5.9}
{"reaction": "CN=C(CC1CC1)OC + methane (C) ⇌ methylcyclopropane (CC1CC1) + CN=C(C)OC", "type": "exchange of groups with methane", "heat_of_reaction_kcal_per_mol": 2.1}
{"reaction": "CN=C(CC1CC1)OC + hydrogen ([H][H]) ⇌ CN=C(CC(C)C)OC", "type": "opening of the three-membered ring with hydrogen", "heat_of_reaction_kcal_per_mol": -38.4}
{"reaction": "CN=C(CC1CC1)OC + hydrogen ([H][H]) ⇌ CNC(CC1CC1)OC", "type": "hydrogenation of the C=N bond", "heat_of_reaction_kcal_per_mol": -13.4}
{"reaction": "CN=C(CC1CC1)OC + hydrogen ([H][H]) ⇌ CCCCC(=NC)OC", "type": "opening of the three-membered ring with hydrogen", "heat_of_reaction_kcal_per_mol": -36.4}
{"reaction": "CN=C(CC1CC1)OC + chlorine (ClCl) ⇌ COC(CC1CC1)=NCCl + hydrogen chloride (Cl)", "type": "chlorination of a saturated carbon", "heat_of_reaction_kcal_per_mol": -30.4}
{"reaction": "CN=C(CC1CC1)OC + chlorine (ClCl) ⇌ CN=C(CC1CC1Cl)OC + hydrogen chloride (Cl)", "type": "chlorination of a saturated carbon", "heat_of_reaction_kcal_per_mol": -28.1}
{"reaction": "Sc1cocc1Cl + chlorine (ClCl) ⇌ Sc1coc(Cl)c1Cl + hydrogen chloride (Cl)", "type": "chlorination of the aromatic ring", "heat_of_reaction_kcal_per_mol": -25.9}
{"reaction": "Sc1cocc1Cl + nitric acid (O[N+](=O)[O-]) ⇌ O=[N+]([O-])c1occ(Cl)c1S + water (O)", "type": "nitration of the aromatic ring with nitric acid", "heat_of_reaction_kcal_per_mol": -25.7}
{"reaction": "Sc1cocc1Cl + chlorine (ClCl) ⇌ Sc1c(Cl)coc1Cl + hydrogen chloride (Cl)", "type": "chlorination of the aromatic ring", "heat_of_reaction_kcal_per_mol": -26.0}